# Electron affinities of radicals (calculated, isolated molecules, 298.15 K, from a machine-learned potential, ±0.5 kcal/mol)

radical: anion, electron affinity (kcal/mol)
- C[C](OC(F)(F)F)C(=O)O: C[C-](OC(F)(F)F)C(=O)O, 47.6
- CC(OC(F)(F)F)C([O])=O: CC(OC(F)(F)F)C(=O)[O-], 91.6